Calculated conformers of OC[SiH2]c1ccc(C(F)(F)F)cc1 (gas phase, atoms numbered as in the SMILES, hydrogens last, ±0.1 kcal/mol):

| conformer | shape | relative energy (kcal/mol) |
| --- | --- | --- |
| 1 | H14-O1-C2-Si3 -179°; O1-C2-Si3-C4 63°; C2-Si3-C4-C5 -54°; C6-C7-C8-F9 -152° | 0.00 |
| 2 | H14-O1-C2-Si3 61°; O1-C2-Si3-C4 -53°; C2-Si3-C4-C5 83°; C6-C7-C8-F9 31° | 0.43 |
| 3 | H14-O1-C2-Si3 179°; O1-C2-Si3-C4 179°; C2-Si3-C4-C5 89°; C6-C7-C8-F9 89° | 0.69 |